# Geometry and vibrations (calculated, gas phase, Å, at the energy minimum)

## O=C(O)CCC[C@@H](Cl)C(F)F, C6H9ClF2O2

Frequencies (harmonic, cm-1): 26, 46, 73, 81, 101, 126, 160, 192, 261, 327, 353, 417, 503, 524, 550, 633, 654, 704, 735, 775, 881, 891, 949, 1052, 1080, 1091, 1102, 1129, 1164, 1172, 1199, 1264, 1268, 1310, 1322, 1342, 1364, 1393, 1414, 1428, 1441, 1470, 1487, 1510, 1820, 3040, 3046, 3057, 3084, 3089, 3101, 3116, 3119, 3774
Zero-point energy: 96.1 kcal/mol
Entropy at 298.15 K (vibrations below 60 cm^-1 counted as 60): 464.0 J/(mol K)
Rotational constants (GHz): 1.710, 0.355, 0.319

20
O=C(O)CCC[C@@H](Cl)C(F)F C6H9ClF2O2
C 1.94 0.59 0.25
Cl 2.80 -0.31 -1.02
C 0.45 0.68 -0.04
C -2.45 -1.85 -0.18
H 0.02 1.36 0.70
H 0.20 -1.35 -0.72
F 2.31 2.73 -0.69
H -0.09 -1.12 0.99
H -2.20 0.14 0.47
O -1.96 -2.90 0.13
H 3.68 1.89 0.47
H -4.15 -2.59 -0.40
H 2.12 0.06 1.18
C 2.60 1.95 0.38
F 2.10 2.57 1.48
C -0.24 -0.67 0.01
H 0.32 1.15 -1.02
C -1.73 -0.53 -0.25
H -1.92 -0.10 -1.24
O -3.76 -1.71 -0.49

## CC(=O)/C=C/[C@@H](C)O, C6H10O2

Frequencies (harmonic, cm-1): 46, 98, 136, 139, 155, 234, 291, 343, 356, 402, 465, 524, 579, 591, 825, 859, 893, 969, 1010, 1012, 1048, 1071, 1119, 1180, 1256, 1282, 1289, 1318, 1381, 1396, 1399, 1427, 1478, 1488, 1493, 1505, 1693, 1739, 3020, 3049, 3050, 3122, 3132, 3140, 3158, 3167, 3169, 3834
Zero-point energy: 94.8 kcal/mol
Entropy at 298.15 K (vibrations below 60 cm^-1 counted as 60): 399.8 J/(mol K)
Rotational constants (GHz): 4.540, 0.857, 0.844

18
CC(=O)/C=C/[C@@H](C)O C6H10O2
H -0.40 0.89 -2.69
H 1.13 0.04 -2.51
C -0.18 0.30 1.65
C -0.12 0.13 0.17
O -0.83 1.53 1.98
C -0.59 -1.12 -1.95
O -1.09 -2.11 -2.44
H -0.73 -0.54 2.09
C 1.20 0.38 2.27
H -1.72 1.50 1.62
H 1.12 0.51 3.34
C -0.64 -0.92 -0.48
H 0.04 -0.39 -3.84
H 1.76 -0.54 2.06
C 0.09 -0.08 -2.80
H 0.38 0.92 -0.38
H -1.14 -1.71 0.06
H 1.74 1.22 1.85

## CC(=O)/C=C\[C@@H](C)O, C6H10O2

Frequencies (harmonic, cm-1): 50, 103, 125, 176, 221, 253, 315, 327, 406, 448, 518, 608, 626, 703, 760, 824, 904, 956, 986, 1006, 1047, 1091, 1106, 1161, 1223, 1246, 1310, 1354, 1395, 1400, 1434, 1459, 1474, 1484, 1494, 1507, 1664, 1736, 3018, 3044, 3044, 3114, 3121, 3141, 3145, 3168, 3174, 3744
Zero-point energy: 95.2 kcal/mol
Entropy at 298.15 K (vibrations below 60 cm^-1 counted as 60): 389.1 J/(mol K)
Rotational constants (GHz): 4.577, 1.178, 1.021

18
CC(=O)/C=C\[C@@H](C)O C6H10O2
C 1.48 0.64 -2.65
C 0.45 0.04 0.94
H -0.62 -2.01 2.40
H 2.14 0.78 -0.05
O -0.69 0.61 -1.69
C -1.29 -1.16 2.27
C 0.51 0.58 -1.50
H 2.10 1.53 -2.55
H 0.94 0.66 -3.59
C 1.10 0.49 -0.14
H 2.15 -0.22 -2.61
C -0.98 -0.45 0.97
H 0.99 0.02 1.88
O -1.89 0.64 0.86
H -1.79 0.96 -0.05
H -2.32 -1.51 2.27
H -1.14 -1.13 0.13
H -1.15 -0.47 3.11

## C(=C/n1ccnc1)/[C@@H]1CCCCCc2cncnc21, C15H18N4

Frequencies (harmonic, cm-1): 26, 32, 52, 82, 99, 111, 136, 182, 205, 230, 260, 272, 310, 350, 354, 430, 448, 460, 488, 526, 576, 587, 620, 630, 648, 671, 726, 739, 750, 771, 794, 806, 818, 842, 867, 875, 900, 913, 919, 944, 965, 975, 1003, 1006, 1031, 1044, 1069, 1080, 1100, 1107, 1121, 1134, 1147, 1156, 1180, 1194, 1216, 1232, 1248, 1271, 1272, 1285, 1292, 1310, 1319, 1329, 1357, 1358, 1367, 1380, 1382, 1396, 1396, 1401, 1435, 1446, 1480, 1490, 1492, 1495, 1504, 1509, 1532, 1542, 1602, 1623, 1713, 3020, 3024, 3027, 3033, 3056, 3065, 3067, 3074, 3079, 3082, 3104, 3152, 3185, 3189, 3203, 3250, 3259, 3282
Zero-point energy: 196.7 kcal/mol
Entropy at 298.15 K (vibrations below 60 cm^-1 counted as 60): 528.9 J/(mol K)
Rotational constants (GHz): 0.550, 0.284, 0.262

37
C(=C/n1ccnc1)/[C@@H]1CCCCCc2cncnc21 C15H18N4
H -4.61 -1.74 0.21
N -3.58 1.19 -0.93
C -4.47 0.15 -0.99
H -0.61 -1.56 2.59
C -0.08 -0.74 0.60
C 0.65 0.54 0.94
H 3.02 -0.44 -0.18
H -0.66 -0.58 -0.31
H -2.99 -1.33 2.45
C -4.16 -0.80 -0.05
C 1.63 -1.88 -0.99
N -3.04 -0.33 0.60
H -5.27 0.13 -1.70
H 1.62 -1.94 1.17
H 0.31 -2.83 0.40
H 0.90 -1.83 -1.80
H 0.89 2.08 -2.07
C 1.00 1.14 -1.51
H 3.57 -1.21 -1.65
C 0.90 -1.91 0.35
C -2.75 0.88 0.03
H 2.03 3.35 -0.29
C -2.36 -0.97 1.66
H 3.08 1.13 -2.04
C 2.69 -0.78 -1.17
H 2.09 0.09 -3.04
N 0.86 0.79 2.24
H 1.66 2.10 3.60
C -1.03 -1.11 1.70
H 0.11 0.55 -1.73
H -1.93 1.48 0.39
N 1.90 2.86 1.71
C 2.26 0.42 -2.01
C 1.69 2.60 0.42
C 1.49 1.92 2.55
C 1.08 1.44 -0.05
H 2.12 -2.85 -1.10

## C(=C\n1ccnc1)/[C@@H]1CCCCCc2cncnc21, C15H18N4

Frequencies (harmonic, cm-1): 27, 37, 49, 85, 94, 110, 126, 191, 217, 229, 254, 266, 294, 327, 366, 398, 412, 436, 458, 504, 546, 590, 615, 627, 644, 666, 724, 731, 774, 793, 803, 817, 826, 840, 861, 878, 895, 912, 922, 934, 958, 964, 1007, 1022, 1028, 1047, 1072, 1098, 1101, 1110, 1119, 1136, 1151, 1161, 1184, 1204, 1222, 1236, 1257, 1268, 1276, 1292, 1296, 1309, 1325, 1331, 1336, 1358, 1374, 1375, 1377, 1395, 1399, 1417, 1427, 1438, 1480, 1490, 1491, 1498, 1502, 1506, 1534, 1550, 1604, 1622, 1732, 3018, 3023, 3031, 3036, 3037, 3064, 3068, 3072, 3080, 3084, 3088, 3150, 3183, 3190, 3196, 3249, 3262, 3293
Zero-point energy: 196.5 kcal/mol
Entropy at 298.15 K (vibrations below 60 cm^-1 counted as 60): 534.3 J/(mol K)
Rotational constants (GHz): 0.680, 0.195, 0.171

37
C(=C\n1ccnc1)/[C@@H]1CCCCCc2cncnc21 C15H18N4
C -0.63 1.26 -3.19
H 1.10 3.93 1.36
H 1.35 -1.84 -1.99
C 0.70 3.79 2.35
N 0.13 2.60 2.75
C -0.28 2.79 4.04
H -0.77 2.00 4.59
H -0.52 0.63 2.58
H 2.28 -0.03 -0.65
H 2.63 -2.44 -0.97
C 1.64 -0.76 -0.15
C -0.42 0.06 -1.26
H 2.07 -0.94 0.84
C 0.26 -0.10 0.07
C -1.68 -2.16 -1.03
H 0.92 5.65 3.49
H 0.46 -2.95 0.66
C 1.61 -2.05 -0.95
C 0.59 4.63 3.42
C -0.66 -3.31 -1.15
N -1.48 0.41 -3.76
H -1.14 -4.21 -0.78
H -2.50 -1.36 -3.48
H -2.62 -2.51 -1.44
H 1.18 -4.10 -0.44
C -1.30 -0.91 -1.76
H -1.86 -1.95 0.02
C 0.67 -3.14 -0.40
H 0.91 2.00 0.23
H -0.34 -0.76 0.70
H -0.44 -3.48 -2.21
C 0.42 1.21 0.78
N -0.09 1.14 -1.98
H -0.35 2.13 -3.76
C -1.80 -0.66 -3.03
C -0.01 1.41 2.02
N -0.02 3.99 4.48